Computed geometry and vibrations (isolated molecules, Å, at the energy minimum):

**CO[C@H](O)/C=C\C(=O)C(F)F, C6H8F2O3**

19
CO[C@H](O)/C=C\C(=O)C(F)F
H 1.874 0.333 1.173
H 3.218 -1.674 -2.340
H 1.476 -2.026 -2.389
O 0.600 0.923 -1.575
C 0.888 0.275 0.729
F -2.513 -0.510 2.841
C 2.227 -1.240 -2.270
C 0.867 -0.158 -0.712
C -1.561 0.521 0.952
H 2.093 -0.493 -3.049
H -0.076 0.838 2.510
F -2.582 1.671 2.728
O 2.131 -0.654 -0.981
O -1.876 0.481 -0.224
H -0.352 1.068 -1.525
H 0.110 -0.939 -0.867
H -3.658 0.480 1.533
C -2.676 0.535 1.996
C -0.189 0.568 1.470

Harmonic vibrations (cm^-1): 30, 42, 92, 121, 132, 163, 188, 217, 253, 298, 386, 430, 448, 487, 518, 577, 615, 734, 757, 817, 865, 1004, 1005, 1040, 1105, 1110, 1146, 1158, 1187, 1212, 1238, 1248, 1320, 1370, 1379, 1381, 1406, 1456, 1486, 1497, 1523, 1671, 1747, 2976, 3019, 3108, 3134, 3159, 3184, 3205, 3778
Zero-point energy: 89.2 kcal/mol
Entropy at 298.15 K (vibrations below 60 cm^-1 counted as 60): 447.3 J/(mol K)
Rotational constants (GHz): 2.835, 0.470, 0.454

**CO[C@H](O)/C=C/C(=O)[C@H]1CO1, C7H10O4**

21
CO[C@H](O)/C=C/C(=O)[C@H]1CO1
H -3.945 0.434 0.590
H 3.963 0.656 -1.029
O -1.990 0.003 0.041
O 2.831 0.308 1.241
C 0.022 0.035 1.267
C 2.205 0.266 0.201
H -1.640 1.808 1.831
C 0.726 0.158 0.140
C -3.378 -0.285 0.002
C -1.471 -0.047 1.332
O 2.219 0.698 -2.259
H -3.571 -1.292 0.381
O -1.986 0.972 2.158
C 2.946 0.293 -1.098
H 0.240 0.190 -0.824
H 1.779 -1.358 -1.990
H 0.538 0.020 2.220
H -3.680 -0.228 -1.039
H 3.372 -0.988 -2.837
C 2.597 -0.667 -2.154
H -1.779 -0.975 1.826

Harmonic vibrations (cm^-1): 29, 71, 87, 89, 131, 140, 193, 206, 249, 291, 335, 372, 435, 495, 562, 591, 649, 726, 859, 864, 888, 922, 938, 981, 1025, 1063, 1087, 1100, 1160, 1162, 1170, 1187, 1204, 1232, 1260, 1281, 1308, 1341, 1402, 1403, 1437, 1482, 1500, 1523, 1527, 1693, 1750, 3019, 3021, 3100, 3114, 3156, 3175, 3180, 3215, 3220, 3805
Zero-point energy: 104.9 kcal/mol
Entropy at 298.15 K (vibrations below 60 cm^-1 counted as 60): 452.9 J/(mol K)
Rotational constants (GHz): 1.985, 0.539, 0.448

**CO[C@H](O)/C=C/C(=O)[C@@H]1CO1, C7H10O4**

21
CO[C@H](O)/C=C/C(=O)[C@@H]1CO1
O -1.416 -2.774 -0.239
H -0.677 -1.375 1.713
O 0.513 1.652 0.970
C -0.403 -0.513 1.116
C -1.021 -1.848 -2.354
C -1.030 -1.803 -0.859
H -0.279 0.283 -0.831
H -0.065 3.258 2.144
O 1.186 0.272 2.719
O -1.036 -0.600 -3.047
H -1.631 -2.633 -2.784
H 1.641 2.779 2.301
C -0.529 -0.565 -0.211
C 0.809 2.885 1.605
C 0.129 0.664 1.873
H 0.387 -1.817 -4.045
H 1.836 -0.182 2.174
C 0.157 -1.369 -3.088
H -0.633 1.054 2.557
H 0.990 -0.953 -2.535
H 1.073 3.585 0.820

Harmonic vibrations (cm^-1): 31, 72, 82, 95, 134, 141, 191, 205, 253, 291, 334, 364, 442, 492, 559, 595, 639, 736, 850, 869, 882, 917, 950, 979, 1025, 1062, 1086, 1100, 1160, 1162, 1170, 1187, 1203, 1232, 1260, 1279, 1308, 1340, 1401, 1402, 1434, 1482, 1500, 1523, 1527, 1693, 1750, 3020, 3023, 3099, 3114, 3155, 3175, 3180, 3214, 3218, 3808
Zero-point energy: 104.9 kcal/mol
Entropy at 298.15 K (vibrations below 60 cm^-1 counted as 60): 452.7 J/(mol K)
Rotational constants (GHz): 1.960, 0.539, 0.454

**CO[C@H](O)/C=C\C(=O)[C@H]1CO1, C7H10O4**

21
CO[C@H](O)/C=C\C(=O)[C@H]1CO1
H -0.010 -3.713 -0.112
H 2.019 -0.801 0.943
O 2.000 -3.178 0.365
C -0.649 1.368 0.273
H -0.979 0.937 -0.682
O -1.117 -1.440 0.204
C 0.688 0.805 0.672
H -1.350 4.437 -0.489
C -1.614 3.390 -0.378
H 1.416 1.541 0.987
H -1.879 2.976 -1.354
H -1.862 0.190 1.147
C 0.690 -2.887 -0.119
H -2.462 3.291 0.297
O -0.469 2.737 0.144
H 1.969 -3.790 -1.667
C 1.846 -2.928 -1.025
O -1.631 1.122 1.252
C 0.097 -1.567 0.258
C 1.023 -0.493 0.657
H 2.274 -1.996 -1.373

Harmonic vibrations (cm^-1): 33, 73, 98, 124, 140, 166, 196, 247, 256, 308, 389, 430, 494, 501, 546, 578, 676, 733, 806, 844, 887, 906, 979, 1006, 1016, 1040, 1098, 1107, 1156, 1163, 1171, 1187, 1208, 1240, 1246, 1263, 1323, 1371, 1398, 1407, 1451, 1485, 1496, 1523, 1526, 1669, 1728, 2972, 3017, 3106, 3115, 3157, 3175, 3181, 3205, 3217, 3753
Zero-point energy: 105.2 kcal/mol
Entropy at 298.15 K (vibrations below 60 cm^-1 counted as 60): 440.9 J/(mol K)
Rotational constants (GHz): 3.030, 0.499, 0.471

**CO[C@H](O)/C=C/C(=O)CC(=O)O, C7H10O5**

22
CO[C@H](O)/C=C/C(=O)CC(=O)O
H 0.206 0.745 -1.441
C -1.332 1.326 0.761
C 2.191 -3.424 -0.169
H 2.657 -2.617 -1.805
O -0.984 1.921 1.989
H -0.386 -0.569 1.276
O -1.267 2.219 -0.301
O 1.800 -1.147 -1.964
H -2.361 0.982 0.909
H -2.153 3.818 0.686
H -0.071 2.216 1.917
O 2.264 -4.314 0.633
C 1.284 -2.227 0.113
C 1.169 -1.126 -0.916
H -3.258 2.790 -0.256
C 0.267 0.010 -0.652
C -0.437 0.157 0.474
H 1.623 -1.797 1.056
H 0.292 -2.630 0.316
C -2.260 3.232 -0.226
H -2.120 3.870 -1.092
O 2.878 -3.432 -1.307

Harmonic vibrations (cm^-1): 13, 44, 62, 81, 91, 137, 157, 164, 201, 272, 323, 372, 401, 414, 465, 472, 575, 596, 626, 675, 729, 842, 866, 873, 912, 945, 974, 1019, 1061, 1088, 1162, 1188, 1196, 1227, 1229, 1274, 1282, 1288, 1322, 1383, 1406, 1430, 1432, 1473, 1484, 1501, 1522, 1693, 1718, 1836, 3021, 3027, 3066, 3106, 3108, 3162, 3184, 3208, 3452, 3804
Zero-point energy: 108.1 kcal/mol
Entropy at 298.15 K (vibrations below 60 cm^-1 counted as 60): 479.4 J/(mol K)
Rotational constants (GHz): 2.461, 0.333, 0.301

**CO[C@H](O)/C=C\C(=O)CC(=O)O, C7H10O5**

22
CO[C@H](O)/C=C\C(=O)CC(=O)O
H -5.391 0.120 -0.838
H 1.124 -1.621 -0.732
C 0.802 1.006 -0.470
O -4.840 -0.025 -0.058
C -1.175 -0.333 0.206
H 1.601 -0.370 0.979
H 3.853 -0.481 1.497
O 3.047 0.669 -0.026
O -0.610 -1.405 0.339
H 1.208 1.914 -0.898
C 1.831 0.001 -0.029
H -2.704 0.673 1.340
C -2.610 -0.183 0.670
C 4.101 -0.123 0.494
H -2.905 -1.075 1.218
H 4.304 -0.975 -0.151
C -3.563 0.032 -0.477
C -0.526 0.861 -0.367
H -1.179 1.652 -0.705
O 1.908 -1.090 -0.916
H 4.975 0.519 0.546
O -3.252 0.233 -1.620

Harmonic vibrations (cm^-1): 26, 29, 48, 92, 122, 141, 151, 194, 230, 265, 305, 371, 421, 468, 495, 522, 535, 578, 607, 662, 676, 758, 804, 854, 917, 969, 1001, 1005, 1040, 1108, 1150, 1160, 1163, 1187, 1213, 1240, 1249, 1304, 1322, 1372, 1403, 1407, 1451, 1455, 1486, 1496, 1523, 1672, 1737, 1818, 2972, 3017, 3062, 3107, 3136, 3156, 3181, 3201, 3760, 3764
Zero-point energy: 108.0 kcal/mol
Entropy at 298.15 K (vibrations below 60 cm^-1 counted as 60): 472.6 J/(mol K)
Rotational constants (GHz): 3.049, 0.358, 0.349